A distorted molecule, calculated positions (Å), displacements from the relaxed shape (Å), forces (meV/Å, ±9) and work on the way back, half of force times distance (meV). Atoms in the order of the SMILES, hydrogens last

## NC[C@H](B(O)O)C(=O)O

atom x y z dx dy dz Fx Fy Fz work
N1 1.275 0.087 1.485 0.057 0.127 -0.046 -603 -2344 93 168
C2 0.704 -0.918 0.613 -0.014 0.172 -0.018 -1033 -6966 -1597 577
C3 -0.390 -0.555 -0.416 -0.144 -0.048 -0.013 5899 -1216 -3617 372
B4 0.414 0.661 -1.328 0.021 -0.050 -0.095 -439 3594 106 99
O5 1.379 1.479 -0.542 0.034 -0.022 0.154 -2372 -1631 -4397 361
O6 -0.087 1.087 -2.731 -0.046 0.183 -0.223 -20112 -28054 24779 4867
C7 -1.630 -0.259 0.136 -0.106 -0.177 -0.120 2359 3361 8737 947
O8 -1.744 0.131 1.407 -0.070 0.033 -0.035 -152 -1919 -4952 -60
O9 -2.473 -0.096 -0.733 0.053 -0.193 -0.110 -8538 3048 -298 504
H10 0.426 0.130 2.045 -0.034 -0.117 -0.094 682 1001 1338 133
H11 2.022 -0.512 1.863 0.064 -0.109 -0.253 -530 1079 977 199
H12 1.536 -1.627 0.143 -0.038 -0.113 0.036 -1403 2104 373 86
H13 0.069 -1.938 1.122 -0.158 -0.039 -0.056 1843 2898 -107 199
H14 -0.534 -1.419 -1.192 -0.021 -0.148 -0.054 444 1258 1418 136
H15 1.638 1.108 0.333 0.115 -0.090 0.112 -705 -185 -32 34
H16 0.289 1.541 -3.088 -0.106 -0.117 -0.176 21912 26293 -20097 931
H17 -3.274 0.460 -0.096 0.013 0.068 0.011 2748 -2318 -2722 76

Sum of the work: 9630 meV. Energy above the relaxed shape: 8655 meV